# Isomers of C10H7NO3, computed (isolated molecules, 298.15 K, machine-learned potential, ±3 kJ/mol)

isomer: relative enthalpy (kJ/mol)
O=C(Oc1ccon1)c1ccccc1: 261
N#Cc1cccc(C(=O)OCC=O)c1: 158
C#Cc1cc(C(N)=O)cc(C(=O)O)c1: 158
O=C(O)c1ccc2ccc(O)nc2c1: 0